Bonds broken and formed (calculated, gas phase, 298.15 K, bond dissociation enthalpies in kcal/mol, machine-learned potential, ±0.5 kcal/mol)

CC(C)C=CCCN + O (water) -> NCCC=CO + CCC (propane)
Broken: C-C in CC(C)C=CCCN 99.4, O-H in O (water) 118.6
Formed: C-O in NCCC=CO 113.2, C-H in CCC (propane) 98.4
ΔH = 218.0 - 211.6 = 6.4 kcal/mol

CC(C)C=CCS(C)(=O)=O + S (hydrogen sulfide) -> CS(=O)(=O)CC=CS + CCC (propane)
Broken: C-C in CC(C)C=CCS(C)(=O)=O 100.4, S-H in S (hydrogen sulfide) 90.9
Formed: C-S in CS(=O)(=O)CC=CS 87.7, C-H in CCC (propane) 98.4
ΔH = 191.3 - 186.1 = 5.2 kcal/mol